**Electron affinities of radicals (calculated, isolated molecules, 298.15 K, ±2 kJ/mol)**

radical	anion	electron affinity (kJ/mol)
CC1CCCC[C]1C=O	CC1CCCC[C-]1C=O	157
[O]C1C=CCC1	[O-]C1C=CCC1	186
[C]#CCC(=O)c1cccc(N)c1	[C-]#CCC(=O)c1cccc(N)c1	322
C#C[CH]C(=O)c1cccc(N)c1	C#C[CH-]C(=O)c1cccc(N)c1	219
C#CCC(=O)c1cccc([NH])c1	C#CCC(=O)c1cccc([NH-])c1	200
[NH]c1ccc(CCC[N+](=O)[O-])cc1	[NH-]c1ccc(CCC[N+](=O)[O-])cc1	180
N[CH]C(=O)NCS	N[CH-]C(=O)NCS	130
NCC(=O)[N]CS	NCC(=O)[N-]CS	307
NCC(=O)NC[S]	NCC(=O)NC[S-]	246